Calculated geometry (isolated molecules, Å, at the energy minimum)

38
C12H25N
H -0.1276 -2.4913 -0.1451
H 0.4268 2.5132 -0.2572
C 0.0789 0.3775 -0.1601
H 3.5510 0.9326 -0.1354
C 1.5810 0.2212 -0.6356
H -1.8631 3.3405 -0.2389
C -1.6537 2.3380 0.1339
C 2.5472 0.9748 0.2899
H -2.5203 1.7189 -0.0967
H 2.2839 2.0263 0.4004
C -1.0614 -2.0226 -0.4470
H -0.4951 1.8763 -1.5953
C 2.0347 -1.2419 -0.6581
C -0.3741 1.8167 -0.5115
H -0.5079 -0.6166 -1.9695
C 0.0159 0.1589 1.3677
H 1.1041 0.3435 -2.7758
N -1.5151 -1.7097 1.9578
H -2.9851 -1.6430 0.4214
H 3.0999 -1.2792 -0.8918
C 1.7957 0.7738 -2.0517
H -2.3073 -3.2300 0.8063
H -1.8475 -0.1250 -0.9866
H -1.4450 -2.5980 -1.2934
H -2.1543 -1.9674 2.6971
H 1.8912 -1.7361 0.3023
C -1.3140 -0.2635 1.9987
H -2.1597 0.2659 1.5463
H 1.5118 -1.8154 -1.4225
H 2.5936 0.5304 1.2825
C -2.0574 -2.1747 0.6910
H 1.6969 1.8572 -2.0891
H 2.8064 0.5262 -2.3793
H -1.5666 2.4051 1.2174
H 0.7317 -0.6085 1.6650
C -0.8550 -0.5829 -0.9351
H -1.2837 0.0245 3.0504
H 0.3431 1.0845 1.8476
SMILES: CC[C@]1(C(C)(C)C)CCCNCC1